Conformers of CC#CCC=C=CNC(C)=O (calculated, isolated molecules, atoms numbered as in the SMILES, hydrogens last, machine-learned potential, ±0.4 kJ/mol)

conformer	shape	ΔE (kJ/mol)
1	C3-C4-C5-C6 -122°; C6-C7-N8-C9 -179°; C7-N8-C9-C10 180°	0.00
2	C3-C4-C5-C6 -123°; C6-C7-N8-C9 -179°; C7-N8-C9-C10 -180°	0.01
3	C3-C4-C5-C6 -124°; C6-C7-N8-C9 -180°; C7-N8-C9-C10 -179°	0.03
4	C3-C4-C5-C6 -123°; C6-C7-N8-C9 -180°; C7-N8-C9-C10 178°	0.05
5	C3-C4-C5-C6 128°; C6-C7-N8-C9 -179°; C7-N8-C9-C10 178°	1.20